Relaxed molecules: calculated positions (Å); atoms in the order of the SMILES, hydrogens last

CC(=O)N[C@H]1C(=O)N[C@@H]1B(O)O

| atom | x (Å) | y (Å) | z (Å) |
| --- | --- | --- | --- |
| C1 | -1.841 | -1.306 | 2.449 |
| C2 | -0.768 | -0.861 | 1.495 |
| O3 | 0.360 | -0.570 | 1.882 |
| N4 | -1.105 | -0.788 | 0.189 |
| C5 | -0.116 | -0.446 | -0.791 |
| C6 | -0.671 | -0.110 | -2.189 |
| O7 | -1.382 | -0.689 | -2.969 |
| N8 | -0.053 | 1.099 | -2.176 |
| C9 | 0.446 | 1.005 | -0.790 |
| B10 | 1.993 | 1.172 | -0.502 |
| O11 | 2.532 | 0.687 | 0.637 |
| O12 | 2.757 | 1.821 | -1.423 |
| H13 | -2.803 | -1.453 | 1.964 |
| H14 | -1.524 | -2.238 | 2.911 |
| H15 | -1.937 | -0.561 | 3.234 |
| H16 | -2.013 | -1.084 | -0.122 |
| H17 | 0.674 | -1.197 | -0.832 |
| H18 | 0.045 | 1.806 | -2.884 |
| H19 | -0.147 | 1.625 | -0.110 |
| H20 | 1.873 | 0.218 | 1.178 |
| H21 | 3.676 | 1.870 | -1.150 |

Double bonds: C2=O3, C6=O7

Angles: C1–C2–O3 122°, C1–C2–N4 117°, O3–C2–N4 121°, C2–N4–C5 120°, N4–C5–C6 115°, N4–C5–C9 118°, C6–C5–C9 86°, C5–C6–O7 134°, C5–C6–N8 91°, O7–C6–N8 135°, C6–N8–C9 96°, C5–C9–N8 86°, C5–C9–B10 117°, N8–C9–B10 120°, C9–B10–O11 120°, C9–B10–O12 118°, O11–B10–O12 121°

C=C(C)C(=O)CC(=O)C(F)(F)F

| atom | x (Å) | y (Å) | z (Å) |
| --- | --- | --- | --- |
| C1 | -1.240 | 1.047 | 1.778 |
| C2 | -0.121 | 0.330 | 1.621 |
| C3 | 0.909 | 0.160 | 2.692 |
| C4 | 0.166 | -0.366 | 0.339 |
| O5 | 1.175 | -1.027 | 0.202 |
| C6 | -0.832 | -0.256 | -0.810 |
| C7 | -0.286 | -0.982 | -2.011 |
| O8 | -0.580 | -2.101 | -2.321 |
| C9 | 0.673 | -0.175 | -2.913 |
| F10 | -0.068 | 0.517 | -3.792 |
| F11 | 1.499 | -0.952 | -3.582 |
| F12 | 1.383 | 0.710 | -2.212 |
| H13 | -1.972 | 1.153 | 0.991 |
| H14 | -1.450 | 1.548 | 2.712 |
| H15 | 1.025 | -0.893 | 2.946 |
| H16 | 0.627 | 0.714 | 3.584 |
| H17 | 1.882 | 0.506 | 2.345 |
| H18 | -1.019 | 0.793 | -1.042 |
| H19 | -1.772 | -0.728 | -0.526 |

Double bonds: C1=C2, C4=O5, C7=O8

Angles: C1–C2–C3 124°, C1–C2–C4 121°, C3–C2–C4 116°, C2–C4–O5 121°, C2–C4–C6 119°, O5–C4–C6 120°, C4–C6–C7 109°, C6–C7–O8 125°, C6–C7–C9 116°, O8–C7–C9 119°, C7–C9–F10 108°, C7–C9–F11 112°, C7–C9–F12 112°, F10–C9–F11 109°, F10–C9–F12 107°, F11–C9–F12 109°